Reaction enthalpies from bond strengths, computed (gas phase, 298.15 K, bond dissociation enthalpies in kJ/mol, from a machine-learned potential, ±1.9 kJ/mol):

CNC(=O)CSC + Cl (hydrogen chloride) → CCl (chloromethane) + CSCC(N)=O; broken C-N in CNC(=O)CSC 402.5, Cl-H in Cl (hydrogen chloride) 431.1; formed C-Cl in CCl (chloromethane) 349.7, N-H in CSCC(N)=O 473.9; ΔH 833.6 - 823.6 = 10.0 kJ/mol